Calculated geometry and vibrations of C=CC[C@@H](CC1CC1)C(=O)O, C9H14O2 (isolated molecules, Å, at the energy minimum)

25
C=CC[C@@H](CC1CC1)C(=O)O
O 0.568 2.901 0.920
H 0.204 -0.261 1.123
H -1.705 0.057 -0.466
C 0.867 1.743 1.060
H -1.255 1.757 -0.631
H 1.245 -2.571 -2.982
H 0.251 -3.240 -0.765
C -3.120 0.485 1.674
H 2.321 2.168 2.151
H -1.831 2.128 1.803
C 1.009 0.160 -0.821
H 2.054 0.049 -0.522
H -0.436 -1.121 -1.884
O 1.921 1.358 1.812
H 2.581 -1.696 -2.109
C 1.552 -2.025 -2.103
H 0.968 0.967 -1.557
C -1.264 0.907 0.056
C 0.547 -1.134 -1.435
C -2.099 1.232 1.256
H 1.588 -2.351 0.093
C 0.183 0.567 0.412
H -3.691 0.751 2.552
C 0.955 -2.423 -0.780
H -3.413 -0.411 1.142

Vibrational wavenumbers, cm⁻¹: 38, 41, 68, 76, 100, 145, 178, 257, 266, 312, 391, 403, 451, 507, 604, 626, 678, 744, 786, 802, 831, 845, 880, 929, 937, 958, 970, 1011, 1031, 1046, 1057, 1077, 1094, 1130, 1140, 1158, 1193, 1204, 1230, 1250, 1265, 1306, 1317, 1330, 1347, 1369, 1418, 1434, 1457, 1475, 1483, 1492, 1520, 1693, 1810, 3028, 3042, 3062, 3079, 3100, 3140, 3141, 3147, 3164, 3170, 3228, 3234, 3241, 3772
Zero-point energy: 567 kJ/mol
Entropy at 298.15 K (vibrations below 60 cm^-1 counted as 60): 457.8 J/(mol K)
Rotational constants (GHz): 1.301, 0.724, 0.532